# Computed conformers of CN[C@@H](O)C[C@@H]1C[C@@H](N)CCNC[C@@H]1CSc1nnon1 (gas phase, atoms numbered as in the SMILES, hydrogens last, ±0.4 kJ/mol)

conformer: shape, energy above the lowest (kJ/mol)
- 1: C1-N2-C3-O4 77°; N2-C3-O4-H27 42°; N2-C3-C5-C6 -178°; C3-C5-C6-C7 -73°; C7-C8-N9-H34 179°, 0.0
- 2: C1-N2-C3-O4 56°; N2-C3-O4-H27 76°; N2-C3-C5-C6 51°; C3-C5-C6-C7 177°; C7-C8-N9-H34 -51°, 3.8
- 3: C1-N2-C3-O4 61°; N2-C3-O4-H27 -69°; N2-C3-C5-C6 154°; C3-C5-C6-C7 -173°; C7-C8-N9-H34 -53°, 8.8
- 4: C1-N2-C3-O4 -69°; N2-C3-O4-H27 -45°; N2-C3-C5-C6 71°; C3-C5-C6-C7 -91°; C7-C8-N9-H34 -52°, 9.1
- 5: C1-N2-C3-O4 169°; N2-C3-O4-H27 -43°; N2-C3-C5-C6 -44°; C3-C5-C6-C7 -59°; C7-C8-N9-H34 176°, 14.0